## Isomers of C6H9NO2S, calculated (gas phase, 298.15 K, from a machine-learned potential, ±1.9 kJ/mol)

isomer	enthalpy above the lowest of these (kJ/mol)
C=C[C@@H](N)S/C=C/C(=O)O	0
C=C[C@@H](S/C=C\N)C(=O)O	1
CS(=O)(=O)[C@@H]1CC[C@H]1C#N	55
CC(=O)NC1=C[C@@H]1[S@](C)=O	195
CC(=O)N[C@@H]1C=C1[S@](C)=O	214
CC#C[C@@H]1C[N@@]1S(C)(=O)=O	222
C#CC[C@@H]1C[N@@]1S(C)(=O)=O	228
CC#C[C@@H]1N[C@H]1S(C)(=O)=O	235
CS[C@@H]1CCC=C1[N+](=O)[O-]	248
CC#CN1C[C@@H]1S(C)(=O)=O	279
C=C[C@@H](C)S/C=C\[N+](=O)[O-]	306
CS/C=C(\C1CC1)[N+](=O)[O-]	332